**Conformers (calculated, isolated molecules, atoms numbered as in the SMILES, hydrogens last, from a machine-learned potential, ±0.4 kJ/mol)**

**CC(=O)Oc1ccc(-c2ccncc2)s1**

conformer	shape	energy above the lowest (kJ/mol)
1	C1-C2-O4-C5 -179°; C2-O4-C5-C6 -28°; C7-C8-C9-C10 19°	0.0
2	C1-C2-O4-C5 180°; C2-O4-C5-C6 30°; C7-C8-C9-C10 -161°	0.2
3	C1-C2-O4-C5 179°; C2-O4-C5-C6 96°; C7-C8-C9-C10 -159°	0.2
4	C1-C2-O4-C5 179°; C2-O4-C5-C6 38°; C7-C8-C9-C10 20°	0.4
5	C1-C2-O4-C5 180°; C2-O4-C5-C6 89°; C7-C8-C9-C10 157°	0.4

**CC(=O)Oc1ccc(C(F)F)s1**

conformer	shape	energy above the lowest (kJ/mol)
1	C1-C2-O4-C5 180°; C2-O4-C5-C6 1°; C7-C8-C9-F10 120°	0.0
2	C1-C2-O4-C5 -179°; C2-O4-C5-C6 -102°; C7-C8-C9-F10 -12°	3.2
3	C1-C2-O4-C5 -178°; C2-O4-C5-C6 -28°; C7-C8-C9-F10 -21°	3.8
4	C1-C2-O4-C5 -2°; C2-O4-C5-C6 91°; C7-C8-C9-F10 120°	15.8
5	C1-C2-O4-C5 -1°; C2-O4-C5-C6 -90°; C7-C8-C9-F10 130°	17.9

**CC(=O)Oc1ccc(C(N)=O)s1**

conformer	shape	energy above the lowest (kJ/mol)
1	C1-C2-O4-C5 180°; C2-O4-C5-C6 3°; C7-C8-C9-N10 -7°; C8-C9-N10-H18 -20°	0.0
2	C1-C2-O4-C5 180°; C2-O4-C5-C6 96°; C7-C8-C9-N10 -8°; C8-C9-N10-H18 -171°	1.4
3	C1-C2-O4-C5 -180°; C2-O4-C5-C6 -1°; C7-C8-C9-N10 180°; C8-C9-N10-H18 178°	3.2
4	C1-C2-O4-C5 0°; C2-O4-C5-C6 93°; C7-C8-C9-N10 8°; C8-C9-N10-H18 172°	15.9
5	C1-C2-O4-C5 0°; C2-O4-C5-C6 89°; C7-C8-C9-N10 170°; C8-C9-N10-H18 -21°	16.8

**CC(=O)Oc1ccc([C@@H]2CO2)s1**

conformer	shape	energy above the lowest (kJ/mol)
1	C1-C2-O4-C5 179°; C2-O4-C5-C6 -100°; C7-C8-C9-C10 59°	0.0
2	C1-C2-O4-C5 -179°; C2-O4-C5-C6 -18°; C7-C8-C9-C10 60°	0.9
3	C1-C2-O4-C5 179°; C2-O4-C5-C6 59°; C7-C8-C9-C10 61°	1.7
4	C1-C2-O4-C5 0°; C2-O4-C5-C6 90°; C7-C8-C9-C10 60°	13.7
5	C1-C2-O4-C5 0°; C2-O4-C5-C6 -89°; C7-C8-C9-C10 62°	14.2

**CC(=O)Oc1ccc(C=O)s1**

conformer	shape	energy above the lowest (kJ/mol)
1	C1-C2-O4-C5 180°; C2-O4-C5-C6 -1°; C7-C8-C9-O10 180°	0.0
2	C1-C2-O4-C5 180°; C2-O4-C5-C6 -22°; C7-C8-C9-O10 179°	0.2
3	C1-C2-O4-C5 -180°; C2-O4-C5-C6 -1°; C7-C8-C9-O10 0°	7.5
4	C1-C2-O4-C5 -179°; C2-O4-C5-C6 98°; C7-C8-C9-O10 0°	8.0
5	C1-C2-O4-C5 1°; C2-O4-C5-C6 -91°; C7-C8-C9-O10 179°	17.5

**CC(=O)Oc1ccc(CCO)s1**

conformer	shape	energy above the lowest (kJ/mol)
1	C1-C2-O4-C5 180°; C2-O4-C5-C6 -4°; C7-C8-C9-C10 94°; C8-C9-C10-O11 -61°; C9-C10-O11-H22 56°	0.0
2	C1-C2-O4-C5 -180°; C2-O4-C5-C6 -104°; C7-C8-C9-C10 94°; C8-C9-C10-O11 65°; C9-C10-O11-H22 -68°	0.3
3	C1-C2-O4-C5 179°; C2-O4-C5-C6 34°; C7-C8-C9-C10 -96°; C8-C9-C10-O11 -66°; C9-C10-O11-H22 66°	2.2
4	C1-C2-O4-C5 177°; C2-O4-C5-C6 35°; C7-C8-C9-C10 96°; C8-C9-C10-O11 66°; C9-C10-O11-H22 -65°	2.5
5	C1-C2-O4-C5 -179°; C2-O4-C5-C6 -11°; C7-C8-C9-C10 108°; C8-C9-C10-O11 -179°; C9-C10-O11-H22 -180°	6.2